## Computed bond lengths and angles (isolated molecules, atoms numbered as in the SMILES, hydrogens last)

### CS(=O)(=O)N1CCO[C@@H](c2ccccc2)C1

| bond | length (Å) |
| --- | --- |
| C1-S2 | 1.768 |
| S2=O3 | 1.426 |
| S2=O4 | 1.427 |
| S2-N5 | 1.637 |
| N5-C6 | 1.461 |
| C6-C7 | 1.515 |
| C7-O8 | 1.416 |
| O8-C9 | 1.417 |
| C9-C10 | 1.503 |
| C10:C11 | 1.394 |
| C11:C12 | 1.389 |
| C12:C13 | 1.391 |
| C13:C14 | 1.390 |
| C14:C15 | 1.392 |
| C9-C16 | 1.526 |
| C16-N5 | 1.461 |
| C15:C10 | 1.392 |

| angle | value (degrees) |
| --- | --- |
| C1-S2-O3 | 107.4 |
| C1-S2-O4 | 107.4 |
| C1-S2-N5 | 106.0 |
| O3-S2-O4 | 121.5 |
| O3-S2-N5 | 106.8 |
| O4-S2-N5 | 106.8 |
| S2-N5-C6 | 117.8 |
| S2-N5-C16 | 117.6 |
| C6-N5-C16 | 112.8 |
| N5-C6-C7 | 107.8 |
| C6-C7-O8 | 111.2 |
| C7-O8-C9 | 111.1 |
| O8-C9-C10 | 109.5 |
| O8-C9-C16 | 110.0 |

### CS(=O)(=O)N1CCOCC1

| bond | length (Å) |
| --- | --- |
| C1-S2 | 1.768 |
| S2=O3 | 1.426 |
| S2=O4 | 1.426 |
| S2-N5 | 1.636 |
| N5-C6 | 1.463 |
| C6-C7 | 1.516 |
| C7-O8 | 1.415 |
| O8-C9 | 1.415 |
| C9-C10 | 1.516 |
| C10-N5 | 1.463 |

| angle | value (degrees) |
| --- | --- |
| C1-S2-O3 | 107.3 |
| C1-S2-O4 | 107.3 |
| C1-S2-N5 | 106.1 |
| O3-S2-O4 | 121.5 |
| O3-S2-N5 | 106.8 |
| O4-S2-N5 | 106.8 |
| S2-N5-C6 | 117.6 |
| S2-N5-C10 | 117.6 |
| C6-N5-C10 | 112.9 |
| N5-C6-C7 | 108.0 |
| C6-C7-O8 | 111.1 |
| C7-O8-C9 | 110.4 |
| O8-C9-C10 | 111.1 |
| C9-C10-N5 | 108.0 |